Enthalpies of homolysis (computed, gas phase, 298.15 K, ±0.5 kcal/mol)

C=CC(C=C)OC#N:

{"bond": "C-C", "radicals_formed": "[CH]=C + C=C[CH]OC#N", "enthalpy_of_homolysis_kcal_per_mol": 87.2}
{"bond": "C-O", "radicals_formed": "C=C[CH]C=C + N#C[O]", "enthalpy_of_homolysis_kcal_per_mol": 42.6}
{"bond": "C-O", "radicals_formed": "C=CC([O])C=C + [C]#N", "enthalpy_of_homolysis_kcal_per_mol": 110.9}
{"bond": "C-H", "radicals_formed": "[CH]=CC(C=C)OC#N + [H]", "enthalpy_of_homolysis_kcal_per_mol": 112.3}
{"bond": "C-H", "radicals_formed": "C=[C]C(C=C)OC#N + [H]", "enthalpy_of_homolysis_kcal_per_mol": 110.3}
{"bond": "C-H", "radicals_formed": "C=C[C](C=C)OC#N + [H]", "enthalpy_of_homolysis_kcal_per_mol": 77.3}

C=CC(C=O)OC#N:

{"bond": "C-C", "radicals_formed": "[CH]=C + N#CO[CH]C=O", "enthalpy_of_homolysis_kcal_per_mol": 91.8}
{"bond": "C-C", "radicals_formed": "C=C[CH]OC#N + [CH]=O", "enthalpy_of_homolysis_kcal_per_mol": 65.5}
{"bond": "C-O", "radicals_formed": "C=C[CH]C=O + N#C[O]", "enthalpy_of_homolysis_kcal_per_mol": 42.7}
{"bond": "C-O", "radicals_formed": "C=CC([O])C=O + [C]#N", "enthalpy_of_homolysis_kcal_per_mol": 106.5}
{"bond": "C-H", "radicals_formed": "[CH]=CC(C=O)OC#N + [H]", "enthalpy_of_homolysis_kcal_per_mol": 112.5}
{"bond": "C-H", "radicals_formed": "C=[C]C(C=O)OC#N + [H]", "enthalpy_of_homolysis_kcal_per_mol": 110.6}
{"bond": "C-H", "radicals_formed": "C=C[C](C=O)OC#N + [H]", "enthalpy_of_homolysis_kcal_per_mol": 78.8}
{"bond": "C-H", "radicals_formed": "C=CC([C]=O)OC#N + [H]", "enthalpy_of_homolysis_kcal_per_mol": 90.1}